Reaction energies, calculated (gas phase, 298.15 K, from a machine-learned potential, ±2 kJ/mol):

reaction	ΔH (kJ/mol)	ΔG (kJ/mol)
CC(C)COCN(C)C + C -> CCC + CCOCN(C)C	19.2	10.5
CC(C)COCN(C)C + ClCl -> CC(CCl)COCN(C)C + Cl	-122.9	-119.1
CC(C)COCN(C)C + ClCl -> CC(C)C(Cl)OCN(C)C + Cl	-147.1	-143.4
CCCOCC + ClCl -> CCOCC(C)Cl + Cl	-131.2	-128.9
CCCOCC + C -> CC + CCCOC	24.4	21.5
CCCOCC + C -> CCC + CCOC	23.9	18.2
CCCOCC + ClCl -> CCCOCCCl + Cl	-115.3	-113.9
CCCOCC#N + C -> CCC + COCC#N	24.8	18.2
CCCOCC#N + C -> C#N + CCCOCC	21.6	19.1
CCCOCC#N + ClCl -> N#CCOCCCCl + Cl	-119.0	-115.6
CCCOCC#N + ClCl -> CC(Cl)COCC#N + Cl	-126.6	-123.9